Tautomers, calculated (isolated molecules, 298.15 K, ±0.3 to 0.9 kcal/mol)

tautomer A                      tautomer B                             ΔH (A to B) (kcal/mol)  ΔG (A to B) (kcal/mol)  B at equilibrium (%)
COC(=O)C1CCN(N(C)C)C(=O)C1      COC(O)=C1C=C(O)N(N(C)C)CC1             41.6                    41.4                    <1
COC(=O)C1CCN(N(C)C)C(=O)C1      COC(=O)C1C=C(O)N(N(C)C)CC1             17.8                    18.3                    <1
COC(=O)C1CCN(N(C)C)C(=O)C1      COC(O)=C1CCN(N(C)C)C(=O)C1             27.2                    26.4                    <1
CN(C)C(O)C(=O)OCC#N             CN(C)C(=O)C(O)OCC#N                    -6.3                    -5.9                    >99
CN(C)C(O)C(=O)OCC#N             CN(C)C(O)=C(O)OCC#N                    24.4                    24.6                    <1
CCCC(=O)C(N)=O                  CCC=C(O)C(N)=O                         6.3                     6.6                     <1
CCCC(=O)C(N)=O                  CCC=C(O)C(=N)O                         19.7                    20.3                    <1
CCCC(=O)C(N)=O                  CCCC(=O)C(=N)O                         10.9                    11.5                    <1
CC(=O)OC(F)Cl                   C=C(O)OC(F)Cl                          25.3                    26.0                    <1
Nc1nonc1Cc1nc2ncc3c(c2o1)CCCC3  N=c1[nH]onc1Cc1nc2ncc3c(c2o1)CCCC3     25.9                    25.6                    <1
Nc1nonc1Cc1nc2ncc3c(c2o1)CCCC3  Nc1nonc1C=C1Nc2ncc3c(c2O1)CCCC3        8.4                     8.0                     <1
Nc1nonc1Cc1nc2ncc3c(c2o1)CCCC3  NC1=NONC1=Cc1nc2ncc3c(c2o1)CCCC3       19.8                    19.4                    <1
Nc1nonc1Cc1nc2ncc3c(c2o1)CCCC3  N=c1[nH]onc1C=c1nc2c(o1)=C1CCCCC1=CN2  40.0                    39.7                    <1